Bond dissociation enthalpies of CSCC(N)CC=O, calculated (isolated molecules, 298.15 K, machine-learned potential, ±0.5 kcal/mol):

{"bond": "N-H", "radicals_formed": "CSCC([NH])CC=O + [H] (hydrogen atom)", "bond_dissociation_enthalpy_kcal_per_mol": 101.9}
{"bond": "C-H", "radicals_formed": "CS[CH]C(N)CC=O + [H] (hydrogen atom)", "bond_dissociation_enthalpy_kcal_per_mol": 94.8}
{"bond": "C-H", "radicals_formed": "[CH2]SCC(N)CC=O + [H] (hydrogen atom)", "bond_dissociation_enthalpy_kcal_per_mol": 93.8}
{"bond": "C-H", "radicals_formed": "CSCC(N)[CH]C=O + [H] (hydrogen atom)", "bond_dissociation_enthalpy_kcal_per_mol": 93.1}
{"bond": "C-H", "radicals_formed": "CSC[C](N)CC=O + [H] (hydrogen atom)", "bond_dissociation_enthalpy_kcal_per_mol": 89.8}
{"bond": "C-H", "radicals_formed": "CSCC(N)C[C]=O + [H] (hydrogen atom)", "bond_dissociation_enthalpy_kcal_per_mol": 89.6}
{"bond": "C-N", "radicals_formed": "CSC[CH]CC=O + [NH2] (amino radical)", "bond_dissociation_enthalpy_kcal_per_mol": 86.3}
{"bond": "C-C", "radicals_formed": "[CH2]C(N)CSC + [CH]=O (formyl radical)", "bond_dissociation_enthalpy_kcal_per_mol": 85.0}
{"bond": "C-C", "radicals_formed": "[CH2]SC + N[CH]CC=O", "bond_dissociation_enthalpy_kcal_per_mol": 76.0}
{"bond": "C-C", "radicals_formed": "CSC[CH]N + [CH2]C=O", "bond_dissociation_enthalpy_kcal_per_mol": 75.6}
{"bond": "C-S", "radicals_formed": "C[S] + [CH2]C(N)CC=O", "bond_dissociation_enthalpy_kcal_per_mol": 74.4}
{"bond": "C-S", "radicals_formed": "[CH3] (methyl radical) + NC(C[S])CC=O", "bond_dissociation_enthalpy_kcal_per_mol": 73.8}